**Geometry, computed (gas phase, Å, at the energy minimum)**

23
C7H13N3
H -1.660 -1.650 -0.940
N -0.580 1.437 3.404
H 1.175 1.501 -1.693
H -0.516 1.902 -1.379
N -0.610 0.794 1.089
H -0.065 1.090 -2.888
H -0.826 0.864 4.197
C 0.915 -1.215 -1.744
C 0.181 -0.057 0.326
C 1.108 -0.666 1.119
C -1.495 -0.668 -1.385
H -2.198 0.033 -0.937
H -1.369 2.005 3.135
H 0.743 -1.310 -2.817
H 0.780 -2.199 -1.293
C -0.057 -0.201 -1.149
H 1.467 -0.312 3.203
C 0.147 1.160 -1.820
H -1.699 -0.735 -2.454
H 1.950 -0.904 -1.595
N 0.884 -0.176 2.399
H 1.874 -1.390 0.915
C -0.149 0.698 2.307

Structure: CC(C)(C)c1c[nH]c(N)n1

22
C7H12N2S
H 0.977 -1.576 1.753
C -0.589 -1.995 -0.567
C -0.506 -0.478 -0.698
H 2.040 0.336 3.066
H -1.077 -2.285 0.365
H 1.168 -0.545 -2.079
S 1.806 3.156 2.243
N 1.505 0.456 2.226
C 0.296 0.095 0.434
H -1.867 1.204 -0.737
H 0.258 0.968 -2.117
N 0.504 1.463 0.530
H 1.211 3.857 1.274
H -2.502 -0.262 -1.503
C -1.914 0.119 -0.666
C 0.169 -0.112 -2.022
C 1.226 1.631 1.608
H -2.424 -0.143 0.262
H 0.402 -2.450 -0.596
H -0.419 -0.491 -2.860
H -1.172 -2.406 -1.392
C 0.909 -0.542 1.475

Structure: CC(C)(C)c1c[nH]c(S)n1

23
C7H11N3O2
C 0.430 -2.325 0.015
C 0.008 1.461 -1.625
N 0.831 -1.145 -0.360
H 1.245 1.534 1.602
H -2.014 -0.699 1.269
H -1.287 1.733 1.574
H 2.119 1.201 0.104
C 1.253 1.708 0.526
N 1.100 -3.576 -0.231
C -0.036 1.193 -0.119
C -0.137 -0.288 0.110
C -1.240 1.898 0.497
H -1.165 2.972 0.327
H -1.187 -3.134 1.066
N -0.731 -2.317 0.700
O 0.543 -4.575 0.226
H 1.355 2.779 0.350
O 2.140 -3.561 -0.856
H -0.908 1.118 -2.107
H -2.172 1.552 0.050
C -1.112 -1.003 0.770
H 0.850 0.943 -2.080
H 0.114 2.531 -1.810

Structure: CC(C)(C)c1c[nH]c([N+](=O)[O-])n1